**Computed electron affinities of radicals (isolated molecules, 298.15 K, from a machine-learned potential, ±2 kJ/mol)**

radical: anion | electron affinity (kJ/mol)
- N[N]c1scnc1O: N[N-]c1scnc1O | 117
- CC(C)(C)N1CC([NH])CC1=O: CC(C)(C)N1CC([NH-])CC1=O | 129
- CC(C)(C)N1CC(N)[CH]C1=O: CC(C)(C)N1CC(N)[CH-]C1=O | 167
- O=C([CH]S)OCCc1ccccc1: O=C([CH-]S)OCCc1ccccc1 | 179
- NNc1scnc1[O]: NNc1scnc1[O-] | 196
- CC(=O)[C]1CCN(Cl)C(=O)C1: CC(=O)[C-]1CCN(Cl)C(=O)C1 | 206
- CC(=O)C1[CH]C(=O)N(Cl)CC1: CC(=O)C1[CH-]C(=O)N(Cl)CC1 | 214
- [CH2]C(=O)C1CCN(Cl)C(=O)C1: [CH2-]C(=O)C1CCN(Cl)C(=O)C1 | 234
- [CH2]C(=O)c1cccc(S(=O)(=O)NCC(C)C)c1: [CH2-]C(=O)c1cccc(S(=O)(=O)NCC(C)C)c1 | 242
- O=C(C[S])OCCc1ccccc1: O=C(C[S-])OCCc1ccccc1 | 252
- CC(C)C[N]C(=O)OCCc1ccccc1: CC(C)C[N-]C(=O)OCCc1ccccc1 | 269
- CC(=O)c1cccc(S(=O)(=O)[N]CC(C)C)c1: CC(=O)c1cccc(S(=O)(=O)[N-]CC(C)C)c1 | 331
- [O]P(=O)(O)Oc1cccc(-c2ccc(Cl)cc2)c1: O=P([O-])(O)Oc1cccc(-c2ccc(Cl)cc2)c1 | 462